# Conformers, calculated (gas phase, atoms numbered as in the SMILES, hydrogens last, ±0.1 kcal/mol)

## C=CC[C@@H]1CC[C@@H](c2ccc(F)cc2)C1=O

| conformer | shape | energy above the lowest (kcal/mol) |
| --- | --- | --- |
| 1 | C1-C2-C3-C4 117°; C2-C3-C4-C5 -66°; C6-C7-C8-C9 -4° | 0.00 |
| 2 | C1-C2-C3-C4 -116°; C2-C3-C4-C5 61°; C6-C7-C8-C9 -4° | 0.01 |
| 3 | C1-C2-C3-C4 116°; C2-C3-C4-C5 -67°; C6-C7-C8-C9 70° | 0.08 |
| 4 | C1-C2-C3-C4 101°; C2-C3-C4-C5 54°; C6-C7-C8-C9 177° | 0.45 |
| 5 | C1-C2-C3-C4 -5°; C2-C3-C4-C5 -72°; C6-C7-C8-C9 -2° | 0.69 |

## C=CC[C@@H]1CC[C@H](c2ccc([N+](=O)[O-])cc2)C1=O

| conformer | shape | energy above the lowest (kcal/mol) |
| --- | --- | --- |
| 1 | C1-C2-C3-C4 118°; C2-C3-C4-C5 -65°; C6-C7-C8-C9 -9°; C10-C11-N12-O13 -2° | 0.00 |
| 2 | C1-C2-C3-C4 117°; C2-C3-C4-C5 -71°; C6-C7-C8-C9 104°; C10-C11-N12-O13 -2° | 0.02 |
| 3 | C1-C2-C3-C4 117°; C2-C3-C4-C5 -70°; C6-C7-C8-C9 180°; C10-C11-N12-O13 3° | 0.04 |
| 4 | C1-C2-C3-C4 97°; C2-C3-C4-C5 54°; C6-C7-C8-C9 -3°; C10-C11-N12-O13 -2° | 0.07 |
| 5 | C1-C2-C3-C4 -115°; C2-C3-C4-C5 57°; C6-C7-C8-C9 0°; C10-C11-N12-O13 180° | 0.24 |

## C=CC[C@@H]1CC[C@@H](c2ccccc2)C1=O

| conformer | shape | energy above the lowest (kcal/mol) |
| --- | --- | --- |
| 1 | C1-C2-C3-C4 117°; C2-C3-C4-C5 -66°; C6-C7-C8-C9 68° | 0.00 |
| 2 | C1-C2-C3-C4 -114°; C2-C3-C4-C5 64°; C6-C7-C8-C9 70° | 0.03 |
| 3 | C1-C2-C3-C4 117°; C2-C3-C4-C5 -67°; C6-C7-C8-C9 178° | 0.11 |
| 4 | C1-C2-C3-C4 -117°; C2-C3-C4-C5 -64°; C6-C7-C8-C9 -108° | 0.44 |
| 5 | C1-C2-C3-C4 99°; C2-C3-C4-C5 53°; C6-C7-C8-C9 1° | 0.57 |

## C=CC[C@@H]1CC[C@H](c2ccccc2)C1=O

| conformer | shape | energy above the lowest (kcal/mol) |
| --- | --- | --- |
| 1 | C1-C2-C3-C4 -120°; C2-C3-C4-C5 59°; C6-C7-C8-C9 -6° | 0.00 |
| 2 | C1-C2-C3-C4 116°; C2-C3-C4-C5 -65°; C6-C7-C8-C9 -4° | 0.39 |
| 3 | C1-C2-C3-C4 115°; C2-C3-C4-C5 -72°; C6-C7-C8-C9 107° | 0.46 |
| 4 | C1-C2-C3-C4 -117°; C2-C3-C4-C5 56°; C6-C7-C8-C9 -2° | 0.96 |
| 5 | C1-C2-C3-C4 118°; C2-C3-C4-C5 -67°; C6-C7-C8-C9 -108° | 0.99 |